**Electron affinities of radicals, calculated (gas phase, 298.15 K, from a machine-learned potential, ±2 kJ/mol)**

radical: anion | electron affinity (kJ/mol)
[C]#CC(O)C=CCl: [C-]#CC(O)C=CCl | 345.1
C#CC([O])C=CCl: C#CC([O-])C=CCl | 264.5
[C]#CC(O)C=CN(C)C: [C-]#CC(O)C=CN(C)C | 311.5
C#CC([O])C=CN(C)C: C#CC([O-])C=CN(C)C | 202.9
[C]#CC(O)C=CNC(C)=O: [C-]#CC(O)C=CNC(C)=O | 346.7
C#CC(O)C=C[N]C(C)=O: C#CC(O)C=C[N-]C(C)=O | 265.7
C#CC(O)C=CNC([CH2])=O: C#CC(O)C=CNC([CH2-])=O | 202.8